Enthalpies of homolysis (computed, isolated molecules, 298.15 K, machine-learned potential, ±0.4 kcal/mol)

CC(C)C1=CCC1

bond: radicals formed | enthalpy of homolysis (kcal/mol)
C-C: [CH3] (methyl radical) + C[CH]C1=CCC1 | 73.5
C-C: C[CH]C (isopropyl radical) + [C]1=CCC1 | 101.9
C-H: [CH2]C(C)C1=CCC1 + [H] (hydrogen atom) | 101.8
C-H: C[C](C)C1=CCC1 + [H] (hydrogen atom) | 81.6
C-H: CC(C)C1=[C]CC1 + [H] (hydrogen atom) | 111.5
C-H: CC(C)C1=C[CH]C1 + [H] (hydrogen atom) | 91.0
C-H: CC(C)C1=CC[CH]1 + [H] (hydrogen atom) | 91.7

O=C(O)C1C=CC=C1

C-O: O=[C]C1C=CC=C1 + [OH] (hydroxyl radical) | 108.7
C-C: O=[C]O + [CH]1C=CC=C1 | 72.2
O-H: [O]C(=O)C1C=CC=C1 + [H] (hydrogen atom) | 109.0
C-H: O=C(O)[C]1C=CC=C1 + [H] (hydrogen atom) | 76.3
C-H: O=C(O)C1[C]=CC=C1 + [H] (hydrogen atom) | 117.4
C-H: O=C(O)C1C=[C]C=C1 + [H] (hydrogen atom) | 115.8

CC(=O)NC(N)=O

C-C: [CH3] (methyl radical) + NC(=O)N[C]=O | 90.3
C-N: C[C]=O (acetyl radical) + [NH]C(N)=O | 102.3
C-N: CC([NH])=O + N[C]=O | 104.2
C-N: CC(=O)N[C]=O + [NH2] (amino radical) | 102.7
C-H: [CH2]C(=O)NC(N)=O + [H] (hydrogen atom) | 98.3
N-H: CC(=O)[N]C(N)=O + [H] (hydrogen atom) | 116.2
N-H: CC(=O)NC([NH])=O + [H] (hydrogen atom) | 114.8

Oc1ncon1

C-O: [OH] (hydroxyl radical) + [c]1ncon1 | 120.4
O-H: [O]c1ncon1 + [H] (hydrogen atom) | 94.5
C-H: Oc1n[c]on1 + [H] (hydrogen atom) | 119.2

CC(=O)OC1CCC1 (acetoxycyclobutane)

C-C: [CH3] (methyl radical) + O=[C]OC1CCC1 | 94.0
C-O: C[C]=O (acetyl radical) + [O]C1CCC1 | 98.3
C-O: CC([O])=O + [CH]1CCC1 | 92.3
C-H: [CH2]C(=O)OC1CCC1 + [H] (hydrogen atom) | 98.4
C-H: CC(=O)O[C]1CCC1 + [H] (hydrogen atom) | 99.6
C-H: CC(=O)OC1[CH]CC1 + [H] (hydrogen atom) | 101.4
C-H: CC(=O)OC1C[CH]C1 + [H] (hydrogen atom) | 100.7

C=CC=NCCO

C-C: [CH]=C (vinyl radical) + [CH]=NCCO | 104.7
C-N: C=CC=[N] + [CH2]CO | 78.7
C-C: [CH2]N=CC=C + [CH2]O | 71.4
C-O: [CH2]CN=CC=C + [OH] (hydroxyl radical) | 96.4
C-H: [CH]=CC=NCCO + [H] (hydrogen atom) | 111.8
C-H: C=[C]C=NCCO + [H] (hydrogen atom) | 105.2
C-H: C=C[C]=NCCO + [H] (hydrogen atom) | 98.6
C-H: C=CC=N[CH]CO + [H] (hydrogen atom) | 82.7
C-H: C=CC=NC[CH]O + [H] (hydrogen atom) | 95.0
O-H: C=CC=NCC[O] + [H] (hydrogen atom) | 106.6

NCCCC[N+](=O)[O-]

C-N: [NH2] (amino radical) + [CH2]CCC[N+](=O)[O-] | 86.3
C-C: [CH2]N + [CH2]CC[N+](=O)[O-] | 83.3
C-C: [CH2]CN + [CH2]C[N+](=O)[O-] | 91.9
C-C: [CH2]CCN + [CH2][N+](=O)[O-] | 91.7
N-H: [NH]CCCC[N+](=O)[O-] + [H] (hydrogen atom) | 99.7
C-H: N[CH]CCC[N+](=O)[O-] + [H] (hydrogen atom) | 90.9
C-H: NC[CH]CC[N+](=O)[O-] + [H] (hydrogen atom) | 99.1
C-H: NCC[CH]C[N+](=O)[O-] + [H] (hydrogen atom) | 99.4
C-H: NCCC[CH][N+](=O)[O-] + [H] (hydrogen atom) | 96.1
C-N: [CH2]CCCN + O=[N+][O-] | 63.4